# Calculated geometry (gas phase, Å, at the energy minimum)

## O=C(O)[C@@H]1C[C@@]2(S)C[C@H](O[C@H]3CCC[C@H](O)CC3)N[C@@H]12, C14H23NO4S

Rotational constants (GHz): 0.644, 0.130, 0.123

43
O=C(O)[C@@H]1C[C@@]2(S)C[C@H](O[C@H]3CCC[C@H](O)CC3)N[C@@H]12
H 1.624 -3.616 -0.528
H -0.490 3.126 -3.439
H -2.010 1.715 -0.072
H -1.720 5.731 0.119
H 4.071 -4.569 2.406
H -1.938 -1.625 0.643
C 0.531 1.389 -0.599
C -0.642 2.831 -2.401
C -1.107 -1.882 -0.012
H -0.570 -2.552 2.534
C 0.014 -0.843 0.012
O -0.289 0.228 -0.822
C 2.326 -4.148 1.905
S -1.194 -4.592 -0.378
H 1.427 2.856 -1.851
O 3.554 -3.760 2.296
H -0.369 -5.510 0.145
H 1.172 -1.587 -1.454
H -0.240 -4.286 2.309
C -0.026 2.213 0.562
C -1.509 2.550 0.419
H -1.473 -1.948 -1.040
H 0.569 3.122 0.676
C -1.819 3.832 -0.334
O 2.026 -5.308 1.761
H -0.020 4.529 -1.239
N 1.228 -1.545 -0.440
H 1.535 1.043 -0.339
C -0.074 -3.291 1.905
H 0.122 1.644 1.482
H 1.817 -2.075 2.032
H -1.964 2.654 1.404
C -0.958 4.076 -1.571
H -2.871 3.789 -0.640
H 0.191 -0.499 1.038
C 1.106 -2.888 0.091
H -1.460 4.823 -2.191
O -1.653 4.902 0.598
C -0.408 -3.173 0.398
C 0.623 2.118 -1.928
H -1.488 2.140 -2.400
C 1.417 -2.996 1.619
H 0.935 1.385 -2.674

## O=C(O)[C@@H]1C[C@@]23CCC[C@@H]2CC[C@H]3[C@@H]1CCO, C14H22O3

Rotational constants (GHz): 0.852, 0.360, 0.291

39
O=C(O)[C@@H]1C[C@@]23CCC[C@@H]2CC[C@H]3[C@@H]1CCO
H 2.093 -1.883 -3.691
C 0.840 -0.144 1.578
H 0.766 2.536 -0.322
H -3.214 0.714 0.550
C -1.731 -0.112 1.878
H -1.966 -1.142 1.622
H 1.470 0.481 -0.934
H 1.565 0.668 1.673
O 1.410 -3.456 -0.052
H 0.337 -2.145 -1.980
O 3.010 -2.138 -1.848
H -2.001 1.570 -1.173
H 2.422 -1.167 0.468
H -1.312 -0.664 -0.630
C -2.114 2.240 1.637
H 0.222 -0.621 -2.835
H 3.821 -2.378 -2.296
C -0.650 1.971 1.213
C 1.334 -1.091 0.483
C 0.781 -2.497 0.649
C -0.919 1.438 -1.114
H -2.136 2.602 2.666
H 0.762 -0.642 2.543
H 0.037 2.376 1.958
H -0.706 3.497 -0.364
H -0.530 1.492 -2.133
H -3.683 0.823 2.239
C -0.517 0.421 1.111
C 2.188 -1.366 -2.734
C 0.823 -1.175 -2.110
H 2.659 -0.395 -2.907
C -2.834 0.889 1.559
H 2.094 -3.061 -0.621
O -0.152 -2.779 1.355
H -1.511 -0.082 2.949
H -2.583 3.005 1.017
C -0.576 0.117 -0.418
C 0.822 -0.395 -0.800
C -0.318 2.494 -0.185

## O=C(O)[C@@H]1C[C@@H]2C[C@@H](O)C[C@@H](CNc3cccnn3)C[C@@H]2CN1, C16H24N4O3

Rotational constants (GHz): 0.714, 0.122, 0.113

47
O=C(O)[C@@H]1C[C@@H]2C[C@@H](O)C[C@@H](CNc3cccnn3)C[C@@H]2CN1
C 0.263 1.505 5.082
C 0.025 -0.754 -4.699
N 0.783 2.123 2.819
H 2.708 0.710 -0.523
H 1.420 -0.855 -1.925
H -0.820 0.931 1.236
H -2.770 -1.823 -3.326
H -0.574 -2.499 -4.819
H -0.245 0.834 5.761
C -0.823 -0.003 1.790
H -1.826 -0.428 1.723
H 2.201 -1.257 0.574
H -0.960 -0.342 3.871
H -0.733 1.405 -3.276
H -1.114 -2.590 0.561
H -2.163 -1.056 -0.826
C -1.293 -0.556 -3.942
C -1.105 -2.270 -2.226
O 0.808 0.127 -4.918
C -0.530 0.093 -1.568
C -0.407 -1.891 0.104
H 1.100 1.990 0.936
H 0.414 -2.508 -0.274
H -2.253 0.801 -2.629
C -1.115 -1.242 -1.093
C 1.013 2.554 5.522
C 1.001 0.114 -1.640
H 0.398 -1.702 2.033
H 1.309 0.818 -2.413
N -1.769 -1.856 -3.463
C 1.637 0.578 -0.329
H -0.065 -2.502 -2.474
H -1.562 -3.203 -1.894
H 1.136 2.759 6.575
O 0.196 -2.001 -5.158
C 1.625 3.372 4.557
H 2.230 4.223 4.834
C 1.547 -0.417 0.828
N 1.511 3.157 3.262
C 0.185 -1.009 1.211
H 1.990 0.057 1.708
C -1.223 0.522 -2.867
N -0.596 0.301 3.194
H -0.794 0.861 -0.841
O 1.068 1.839 -0.022
H -1.992 -0.229 -4.717
C 0.161 1.318 3.682

## O=C(O)[C@@H]1C[C@@H]2C[C@@H](O)C[C@@H](CNc3cccnn3)C[C@H]2CN1, C16H24N4O3

Rotational constants (GHz): 0.690, 0.095, 0.092

47
O=C(O)[C@@H]1C[C@@H]2C[C@@H](O)C[C@@H](CNc3cccnn3)C[C@H]2CN1
H -1.897 -2.279 0.998
C -0.089 -1.945 -1.020
H 0.234 0.347 -2.378
H 3.370 2.163 -6.745
H -2.041 -1.406 3.254
H -0.101 1.839 -4.228
C 1.157 -1.160 -0.547
H -2.389 0.280 -1.490
N 3.564 1.045 -5.057
H 1.806 -1.883 -0.045
C 0.928 1.635 -4.493
H 0.041 -2.183 -2.078
H 2.906 -0.205 -1.377
O -3.424 0.265 5.357
H -1.563 0.743 1.143
H 0.362 -1.438 1.999
C 0.135 -0.400 1.716
H -0.129 -2.905 -0.502
H 0.519 1.553 2.545
C 1.736 0.832 -3.657
H -3.183 -0.175 2.745
O -1.489 -0.053 -1.495
H 0.030 -0.610 4.429
O -1.489 0.870 6.281
C 2.850 1.803 -5.869
C -1.531 0.565 3.901
H -1.635 1.594 3.537
H 2.263 -1.495 -2.370
C 1.505 2.128 -5.628
H 1.682 0.330 3.035
C -2.261 0.533 5.238
C 0.622 0.508 2.853
H -2.154 -1.998 -1.405
N -0.100 0.348 4.113
N 1.236 0.331 -2.494
H -0.594 0.998 5.920
C -2.120 -0.381 2.874
H 1.900 0.340 0.745
C 0.913 -0.029 0.451
C -1.382 -0.264 1.537
H -3.072 -1.076 0.529
C 1.976 -0.653 -1.731
H 0.956 2.748 -6.321
C -1.474 -1.337 -0.858
H 0.410 0.805 -0.039
C -1.996 -1.275 0.573
N 3.009 0.548 -3.945

## O=C(O)[C@@H]1C[C@@H]2CC[C@@H](C(=O)Nc3ccccc3)C[C@@H]2C1, C17H21NO3

Rotational constants (GHz): 1.039, 0.111, 0.109

42
O=C(O)[C@@H]1C[C@@H]2CC[C@@H](C(=O)Nc3ccccc3)C[C@@H]2C1
O -2.618 -2.673 4.975
C 0.733 1.454 -0.609
H -2.004 -3.498 2.282
H -0.021 -1.661 2.046
C 3.061 3.777 -3.560
H 4.626 1.109 -4.926
H 1.762 0.011 -1.583
C -1.462 0.459 -0.078
C 3.976 1.681 -4.280
H -1.910 -2.438 -0.217
C -1.723 -1.956 0.746
H 1.606 -1.118 0.261
H 0.150 -2.998 0.926
H 3.271 -0.050 -3.233
C 2.289 3.136 -2.596
C 3.904 3.065 -4.404
H -1.414 0.132 2.637
H 1.638 3.691 -1.943
H 0.361 -1.394 -0.965
H -2.027 -2.836 5.722
H 4.496 3.579 -5.147
O 0.472 2.631 -0.435
N 1.618 1.004 -1.547
C -2.772 -1.516 2.924
C -0.220 -1.975 1.018
H -1.807 1.480 0.085
H 2.997 4.853 -3.645
H -3.822 -1.525 3.209
H -1.610 0.238 -1.140
C 2.365 1.747 -2.479
H -3.291 -0.560 0.344
C -2.276 -0.526 0.752
C 0.039 0.382 0.221
C -2.520 -2.633 1.862
H 0.205 0.692 1.256
C -1.977 -1.798 4.170
H -3.096 0.598 2.441
H -3.479 -2.982 1.482
O -0.888 -1.361 4.441
C 3.213 1.027 -3.325
C 0.534 -1.053 0.063
C -2.376 -0.195 2.245

## O=C(O)[C@@H]1C[C@@H]2CC[C@H](C(=O)Nc3ccccc3)C[C@@H]2C1, C17H21NO3

Rotational constants (GHz): 0.680, 0.117, 0.109

42
O=C(O)[C@@H]1C[C@@H]2CC[C@H](C(=O)Nc3ccccc3)C[C@@H]2C1
C 2.936 5.033 -1.297
H 0.605 -2.702 -0.794
C -3.778 -3.129 -1.567
H 1.185 -0.738 2.786
C -2.406 -3.249 -0.969
H 0.486 -0.283 -1.403
H -1.859 -1.390 -1.867
C -0.284 -2.113 -0.553
C 1.250 1.029 0.987
H -2.098 -4.294 -1.010
H -2.890 -3.466 1.172
C -0.894 -2.623 0.784
C 1.586 4.051 0.941
H -0.481 -3.615 0.987
N 1.958 1.771 0.079
C 2.089 3.168 -0.014
H 2.171 -0.745 0.231
H 2.384 1.253 -0.670
O -4.242 -2.141 -2.073
H -0.753 -0.055 -0.188
H 3.155 2.979 -1.871
H -5.362 -4.088 -1.801
C -1.371 -2.335 -1.623
C 1.202 -0.452 0.647
C 0.128 -0.653 -0.440
H 1.369 6.099 1.501
C -0.557 -1.715 1.962
H -2.883 -1.807 0.558
H -0.975 -2.748 -2.550
C -2.386 -2.779 0.493
H -0.762 -2.229 2.902
C 2.766 3.667 -1.130
C 1.764 5.419 0.759
H 1.065 3.667 1.802
H 1.526 -2.201 1.869
C 2.433 5.920 -0.351
H 2.561 6.985 -0.479
O -4.488 -4.272 -1.435
O 0.669 1.503 1.945
H 3.459 5.401 -2.168
C 0.908 -1.301 1.896
H -1.186 -0.822 1.950